**Enthalpies of isomers (computed, isolated molecules, 298.15 K)**

C6H8N2O4 (±2 kJ/mol)

isomer,ΔH relative to the lowest isomer listed (kJ/mol)
C#CON[C@H]1[C@H](C(=O)O)[C@]1(N)O,424.0
O=C(O)c1oncc1NCCO,141.2
COCOC(=O)c1nnc(C)o1,119.8
COc1noc(CCC(=O)O)n1,77.1
NC(=O)[C@H]1C[C@@H]1C(=O)O/C=N\O,160.3
CC(=O)NCOC(=O)[C@H](O)C#N,0.0

C6H11NOS (±1.7 kJ/mol)

isomer,ΔH relative to the lowest isomer listed (kJ/mol)
C1C[C@H]2CSO[C@H]2CN1,41.2
C1CO[C@H]2CSN[C@H]2C1,16.7
OCC[C@]12CCN[C@H]1S2,18.3
C1N[C@H]2CCSC[C@@H]2O1,0.0
C[C@]1(/C=N/O)CC[C@H]1S,169.8

C9H15BrOS2 (±1 kJ/mol)

isomer,ΔH relative to the lowest isomer listed (kJ/mol)
C=C[C@H]1[C@H](C)SCCCO[C@]1(S)Br,0.0
C=C[C@H]1[C@@H](C)SCCCO[C@@]1(S)Br,7.7
C=C[C@H]1[C@@H](C)SCCCO[C@]1(S)Br,4.6
C=C[C@H]1[C@H](C)SCCCO[C@@]1(S)Br,3.6